# Computed conformers of C#C[C@@H]1C[C@@H]2C[C@@H](NN)[C@@H]2C1 (gas phase, atoms numbered as in the SMILES, hydrogens last, machine-learned potential, ±0.1 kcal/mol)

conformer	shape	relative energy (kcal/mol)
1	C6-C7-N8-N9 -79°; C7-N8-N9-H21 -31°	0.00
2	C6-C7-N8-N9 166°; C7-N8-N9-H21 86°	0.80
3	C6-C7-N8-N9 45°; C7-N8-N9-H21 151°	1.20
4	C6-C7-N8-N9 -63°; C7-N8-N9-H21 31°	1.21
5	C6-C7-N8-N9 -81°; C7-N8-N9-H21 86°	1.37